# Computed conformers of CN[C@@]1(C(C)C)CCNCS1 (gas phase, atoms numbered as in the SMILES, hydrogens last, ±0.1 kcal/mol)

conformer: shape | relative energy (kcal/mol)
- 1: C1-N2-C3-C4 -175°; N2-C3-C4-C5 -52°; N2 on C3 equatorial; C4 on C3 axial | 0.00
- 2: C1-N2-C3-C4 49°; N2-C3-C4-C5 54°; N2 on C3 axial; C4 on C3 equatorial | 2.90
- 3: C1-N2-C3-C4 -178°; N2-C3-C4-C5 71°; N2 on C3 equatorial; C4 on C3 axial | 3.55
- 4: C1-N2-C3-C4 53°; N2-C3-C4-C5 48° | 4.09
- 5: C1-N2-C3-C4 55°; N2-C3-C4-C5 -78°; N2 on C3 axial; C4 on C3 equatorial | 4.78